Computed positions (Å), a relaxed molecule. Atoms in the order of the SMILES, hydrogens last

## COC(=O)[C@H]1C=C(c2ccc(C#N)cc2)C1

Bonds of each atom but hydrogen, with their lengths:
C1: O2 1.433, H17 1.086, H18 1.084, H19 1.086
O2: C1 1.433, C3 1.344
C3: O2 1.344, O4 1.203, C5 1.505
O4: C3 1.203
C5: C3 1.505, C6 1.520, C16 1.555, H20 1.090
C6: C5 1.520, C7 1.347, H21 1.080
C7: C6 1.347, C8 1.454, C16 1.517
C8: C7 1.454, C9 1.397, C15 1.401
C9: C8 1.397, C10 1.386, H22 1.082
C10: C9 1.386, C11 1.395, H23 1.081
C11: C10 1.395, C12 1.433, C14 1.400
C12: C11 1.433, N13 1.158
N13: C12 1.158
C14: C11 1.400, C15 1.381, H24 1.081
C15: C8 1.401, C14 1.381, H25 1.081
C16: C5 1.555, C7 1.517, H26 1.087, H27 1.089

Angles: C1–O2–C3 114°, O2–C3–O4 124°, O2–C3–C5 110°, O4–C3–C5 126°, C3–C5–C6 114°, C3–C5–C16 116°, C6–C5–C16 86°, C5–C6–C7 94°, C6–C7–C8 135°, C6–C7–C16 94°, C8–C7–C16 131°, C7–C8–C9 120°, C7–C8–C15 121°, C9–C8–C15 119°, C8–C9–C10 121°, C9–C10–C11 120°, C10–C11–C12 120°, C10–C11–C14 120°, C12–C11–C14 120°, C11–C12–N13 180°, C11–C14–C15 120°, C8–C15–C14 121°, C5–C16–C7 86°

atom,x (Å),y (Å),z (Å)
C1,-3.874,-3.130,1.561
O2,-3.518,-1.883,0.951
C3,-2.448,-1.947,0.141
O4,-1.837,-2.961,-0.075
C5,-2.119,-0.584,-0.406
C6,-1.286,0.273,0.533
C7,-0.235,0.325,-0.308
C8,1.075,0.956,-0.275
C9,1.943,0.810,-1.360
C10,3.195,1.405,-1.351
C11,3.594,2.158,-0.247
C12,4.887,2.776,-0.230
N13,5.932,3.274,-0.214
C14,2.733,2.312,0.846
C15,1.487,1.716,0.827
C16,-0.903,-0.524,-1.373
H17,-4.119,-3.865,0.800
H18,-4.737,-2.914,2.180
H19,-3.051,-3.502,2.164
H20,-3.030,-0.107,-0.766
H21,-1.499,0.672,1.514
H22,1.631,0.224,-2.214
H23,3.865,1.290,-2.191
H24,3.052,2.898,1.696
H25,0.822,1.834,1.671
H26,-0.448,-1.494,-1.559
H27,-1.109,-0.015,-2.314